# Calculated conformers of NC(=O)[C@@H]1C[C@@H]2C[C@H]3NCC[C@@H]3[C@@H]2S[C@H]1F (gas phase, atoms numbered as in the SMILES, hydrogens last, from a machine-learned potential, ±0.4 kJ/mol)

conformer  shape                                 ΔE (kJ/mol)
1          H17-N1-C2-O3 173°; N1-C2-C4-C5 -177°  0.00
2          H17-N1-C2-O3 8°; N1-C2-C4-C5 -102°    3.38
3          H17-N1-C2-O3 166°; N1-C2-C4-C5 -104°  6.36
4          H17-N1-C2-O3 8°; N1-C2-C4-C5 77°      11.55